Calculated positions (Å) and forces (eV/Å, ±0.009), one bond to hydrogen stretched or pressed. Atoms in the order of the SMILES, hydrogens last

molecule,bond,relaxed length (Å),length (Å),"force on H, away from its neighbour (eV/Å)",energy above the relaxed shape (eV)
CSCC(=O)SCCO,C7–H16,1.088,1.415,-4.517,0.999
CP(C)/C=C/[C@@H]1C[C@@H]1c1ccc(Cl)cc1,C7–H26,1.079,1.187,-2.780,0.166
O=C(O)[C@@H](CC(F)(F)F)C(F)(F)F,C5–H16,1.087,1.414,-4.673,1.025
CC(=O)O/C=C(\C#N)C1CC1,C1–H12,1.087,0.956,6.535,0.378
CP(C)[C@@H](C=O)/C=C\[S@](C)=O,C3–H17,1.090,1.003,3.680,0.147
N#CCC(=O)C(=O)C[C@@H]1CO1,C9–H16,1.083,0.995,3.880,0.156

CSCC(=O)SCCO

atom x y z Fx Fy Fz
C1 0.764 1.946 2.157 0.001 -0.018 0.029
S2 -0.983 1.613 1.877 -0.008 -0.009 0.010
C3 -1.079 1.940 0.101 0.006 -0.002 -0.020
C4 -0.336 0.866 -0.655 0.004 0.010 0.008
O5 0.854 0.907 -0.857 0.036 -0.001 -0.003
S6 -1.374 -0.476 -1.170 -0.075 -0.182 -0.126
C7 -0.104 -1.595 -1.798 -1.801 -2.299 -2.281
C8 0.575 -2.361 -0.678 -0.248 -0.303 -0.198
O9 -0.331 -3.165 0.051 0.071 0.030 0.046
H10 0.938 1.777 3.217 -0.003 0.003 -0.021
H11 1.001 2.979 1.913 0.003 0.017 -0.005
H12 1.389 1.276 1.574 0.007 0.000 -0.006
H13 -0.642 2.911 -0.128 -0.002 -0.014 0.000
H14 -2.138 1.938 -0.151 0.001 0.004 -0.002
H15 0.616 -0.998 -2.357 -0.107 -0.154 -0.186
H16 -0.774 -2.482 -2.674 2.137 2.832 2.796
H17 1.103 -1.663 -0.024 -0.027 0.080 -0.036
H18 1.306 -3.043 -1.108 0.009 0.013 0.005
H19 -0.939 -2.577 0.507 -0.005 -0.006 -0.010

CP(C)/C=C/[C@@H]1C[C@@H]1c1ccc(Cl)cc1

atom x y z Fx Fy Fz
C1 2.576 3.078 2.036 -0.027 0.011 -0.032
P2 1.403 1.661 2.046 0.020 -0.003 0.006
C3 2.475 0.435 2.904 -0.033 0.011 0.007
C4 1.616 1.091 0.341 0.012 0.008 0.006
C5 0.565 0.815 -0.440 -0.018 0.009 -0.010
C6 0.657 0.335 -1.827 0.033 0.017 -0.041
C7 -0.424 0.720 -2.810 0.757 0.459 -2.437
C8 -0.348 -0.692 -2.327 -0.002 0.007 -0.069
C9 -1.370 -1.256 -1.401 -0.022 -0.013 0.006
C10 -0.985 -2.185 -0.432 0.028 0.018 -0.020
C11 -1.910 -2.736 0.443 0.018 -0.021 0.013
C12 -3.241 -2.351 0.347 -0.044 -0.004 0.020
Cl13 -4.403 -3.028 1.441 0.015 0.007 -0.016
C14 -3.653 -1.433 -0.605 -0.010 0.003 -0.009
C15 -2.712 -0.891 -1.476 0.022 0.000 -0.003
H16 3.551 2.798 1.633 -0.001 -0.003 0.002
H17 2.707 3.445 3.054 0.006 0.001 0.014
H18 2.161 3.886 1.435 0.013 -0.009 0.011
H19 1.991 -0.541 2.887 -0.002 -0.011 0.000
H20 2.599 0.733 3.945 0.010 0.002 0.003
H21 3.458 0.355 2.438 0.018 0.001 -0.011
H22 2.624 0.965 -0.055 -0.006 -0.003 0.005
H23 -0.435 0.939 -0.033 0.000 0.005 0.000
H24 1.660 0.241 -2.219 0.004 -0.005 0.005
H25 -1.222 1.338 -2.422 0.000 0.037 -0.076
H26 -0.102 0.955 -3.928 -0.779 -0.528 2.616
H27 0.066 -1.407 -3.027 0.005 -0.005 0.009
H28 0.057 -2.470 -0.356 -0.013 0.004 0.004
H29 -1.609 -3.451 1.195 -0.001 0.004 -0.002
H30 -4.693 -1.149 -0.665 0.002 0.002 0.003
H31 -3.030 -0.178 -2.223 -0.004 0.002 -0.001

O=C(O)[C@@H](CC(F)(F)F)C(F)(F)F

atom x y z Fx Fy Fz
O1 1.331 -0.280 1.765 0.006 -0.063 0.025
C2 0.445 -0.825 1.168 0.017 0.012 0.071
O3 -0.273 -1.848 1.649 -0.009 -0.002 -0.016
C4 -0.001 -0.445 -0.236 0.260 0.207 0.095
C5 0.002 1.068 -0.422 3.116 1.414 1.594
C6 -1.217 1.699 0.194 0.266 0.192 0.237
F7 -1.171 3.027 0.104 -0.047 0.006 -0.028
F8 -2.340 1.292 -0.414 0.027 -0.035 -0.053
F9 -1.342 1.384 1.490 -0.032 -0.020 0.006
C10 0.932 -1.092 -1.245 0.084 0.006 -0.027
F11 0.467 -0.920 -2.486 -0.020 0.009 -0.004
F12 2.157 -0.569 -1.202 -0.016 -0.029 -0.001
F13 1.043 -2.404 -1.034 -0.018 0.008 0.006
H14 0.070 -2.044 2.530 0.007 0.001 0.002
H15 -0.986 -0.869 -0.425 -0.036 0.038 0.006
H16 1.151 1.626 0.185 -3.813 -1.847 -1.971
H17 -0.005 1.325 -1.479 0.206 0.104 0.058

CC(=O)O/C=C(\C#N)C1CC1

atom x y z Fx Fy Fz
C1 0.995 3.458 -1.516 0.546 2.287 5.768
C2 1.175 2.334 -0.550 0.094 0.042 0.173
O3 2.098 2.161 0.194 -0.072 -0.007 -0.058
O4 0.101 1.479 -0.623 0.006 0.038 -0.029
C5 0.119 0.398 0.208 -0.008 -0.038 0.015
C6 -0.888 -0.483 0.188 0.002 0.005 0.001
C7 -1.998 -0.278 -0.696 -0.014 -0.002 -0.019
N8 -2.913 -0.146 -1.394 0.017 -0.003 0.016
C9 -0.920 -1.689 1.055 -0.004 0.024 0.004
C10 0.355 -2.359 1.477 -0.004 -0.015 0.019
C11 -0.542 -3.024 0.471 0.004 0.005 -0.014
H12 0.907 3.107 -2.401 -0.599 -2.389 -6.053
H13 1.847 4.124 -1.455 -0.007 0.030 0.086
H14 0.077 3.993 -1.282 0.033 0.027 0.101
H15 0.975 0.311 0.859 0.001 0.003 -0.003
H16 -1.732 -1.703 1.769 0.009 -0.005 -0.010
H17 0.393 -2.767 2.474 -0.003 0.003 0.001
H18 1.288 -1.953 1.117 0.004 0.002 -0.006
H19 -0.212 -3.031 -0.556 -0.002 0.000 -0.002
H20 -1.113 -3.885 0.780 -0.003 -0.006 0.005

CP(C)[C@@H](C=O)/C=C\[S@](C)=O

atom x y z Fx Fy Fz
C1 0.806 -0.657 2.118 -0.026 0.004 -0.016
P2 2.011 0.077 0.951 0.036 0.059 0.033
C3 2.571 -1.437 0.077 2.674 2.112 0.764
C4 0.824 0.799 -0.328 -0.009 -0.016 0.012
C5 1.716 1.485 -1.323 0.002 0.020 0.017
O6 1.920 1.091 -2.447 0.005 -0.010 -0.023
C7 -0.070 -0.202 -0.966 0.002 0.009 0.012
C8 -1.336 -0.500 -0.659 -0.005 -0.003 0.001
S9 -2.329 0.198 0.636 -0.002 -0.004 -0.011
C10 -3.636 0.788 -0.451 0.009 -0.012 -0.023
O11 -1.671 1.407 1.189 0.003 0.008 0.003
H12 0.125 -1.351 1.621 -0.004 0.002 0.014
H13 0.230 0.135 2.594 0.014 -0.017 -0.013
H14 1.363 -1.197 2.883 0.003 -0.005 0.006
H15 3.104 -1.163 -0.834 0.042 0.038 0.036
H16 3.267 -1.966 0.726 0.055 0.050 0.015
H17 1.814 -2.053 -0.155 -2.802 -2.232 -0.841
H18 0.274 1.550 0.239 0.003 -0.006 -0.009
H19 2.226 2.383 -0.937 0.002 -0.001 -0.003
H20 0.376 -0.758 -1.782 0.008 -0.004 -0.005
H21 -1.860 -1.287 -1.191 0.001 -0.001 0.001
H22 -3.206 1.512 -1.141 -0.008 -0.009 0.012
H23 -4.381 1.256 0.186 -0.004 0.002 0.006
H24 -4.072 -0.055 -0.986 0.001 0.015 0.010

N#CCC(=O)C(=O)C[C@@H]1CO1

atom x y z Fx Fy Fz
N1 0.628 1.463 2.510 -0.111 -0.034 -0.042
C2 -0.388 1.118 2.080 0.113 0.038 0.047
C3 -1.665 0.681 1.524 0.008 -0.014 0.008
C4 -1.527 -0.043 0.192 -0.019 0.001 -0.019
O5 -2.313 0.111 -0.708 0.015 -0.001 0.010
C6 -0.422 -1.095 0.095 0.003 -0.023 0.038
O7 -0.120 -1.711 1.091 -0.011 0.016 -0.027
C8 0.208 -1.277 -1.257 0.012 -0.028 0.035
C9 1.086 -0.082 -1.547 -0.953 -0.572 3.593
C10 1.938 0.510 -0.518 -0.030 -0.008 0.050
O11 0.692 1.127 -0.882 0.010 0.069 0.049
H12 -2.324 1.532 1.375 -0.009 0.000 0.001
H13 -2.131 -0.008 2.232 0.006 0.010 -0.012
H14 -0.585 -1.333 -2.004 -0.001 0.002 0.003
H15 0.786 -2.199 -1.264 -0.019 0.005 0.005
H16 1.342 0.047 -2.500 0.989 0.527 -3.715
H17 2.816 1.066 -0.815 -0.005 0.002 -0.007
H18 1.956 0.086 0.479 0.002 0.010 -0.016